Calculated geometry (gas phase, Å, at the energy minimum)

34
C11H18BrClN2O
N 2.962 -1.050 1.898
C 1.636 1.316 -0.717
H 0.044 2.878 -2.141
H -3.297 -0.245 -1.138
H 0.224 -1.685 1.317
C -2.215 -0.994 0.576
O 1.725 0.837 2.057
N 0.194 3.143 -1.173
H -0.982 0.604 -1.475
C -0.982 -0.043 0.601
H -1.820 1.666 -0.357
H 2.405 2.037 -0.443
C 2.067 -0.040 -0.160
H 3.632 -1.523 1.317
H 0.345 2.276 0.695
Br 0.847 -1.333 -2.432
C -1.345 -2.060 -0.123
Cl 3.702 -0.363 -0.885
C 1.171 -1.243 -0.499
H 1.671 1.220 -1.804
H -4.209 -1.374 -0.139
H -0.802 0.430 1.567
C 2.257 -0.012 1.373
H -3.956 0.280 0.413
C -0.095 -1.291 0.349
H 1.742 -2.152 -0.329
C -0.936 1.031 -0.469
C 0.286 1.941 -0.339
C -3.490 -0.555 -0.110
H -0.611 3.692 -0.898
H -1.444 -3.097 0.194
H -1.459 -2.004 -1.204
H -2.435 -1.307 1.598
H 3.168 -0.981 2.880

Structure: C[C@H]1C[C@@H]2[C@H]1C[C@H](N)C[C@@](Cl)(C(N)=O)[C@@H]2Br

18
C5H7FN2O3
H -0.322 -1.446 -1.139
C 1.082 1.247 0.277
H 1.172 -2.167 0.661
N -2.432 0.282 -0.602
C 1.700 -0.132 0.255
O -0.660 2.280 -0.989
H 1.716 1.967 -0.230
C 0.722 -1.178 0.732
H -1.284 -1.827 0.286
O -3.057 1.276 -0.329
H 2.622 -0.148 0.835
H 0.963 1.565 1.315
O -2.816 -0.686 -1.232
N -1.108 0.206 -0.080
C -0.536 -1.149 -0.114
H 0.480 -0.987 1.779
F 2.046 -0.429 -1.063
C -0.288 1.327 -0.363

Structure: O=C1C[C@H](F)CCN1[N+](=O)[O-]

43
C16H21ClN2O2S
C 0.419 -0.496 0.625
C -1.117 -1.794 2.093
H -1.373 -2.068 3.117
C 5.308 -0.791 0.352
C -3.363 -0.022 -0.464
C 1.723 0.274 0.702
C 2.987 -0.389 0.196
H 4.226 0.525 1.693
H 4.011 -2.372 -2.153
H -1.904 -1.574 -0.629
H -1.160 3.567 -0.922
H -0.839 -2.717 1.574
C -0.276 -0.113 -1.696
H 0.642 -1.448 0.136
C 0.055 -0.833 2.078
H -3.106 3.148 -2.296
S -3.490 0.853 -2.035
H -4.109 -0.815 -0.515
H 6.278 -0.666 0.815
C -1.384 2.531 -1.189
N 2.916 -1.194 -0.869
C -0.814 1.680 -0.053
H 1.642 -0.111 -1.927
H -0.182 0.081 2.621
C -0.725 0.146 -0.240
O 0.942 0.549 -1.996
N 5.259 -1.596 -0.713
Cl -1.636 2.153 1.490
H -3.696 0.676 0.304
C 4.063 -1.742 -1.276
H -1.035 0.221 -2.396
C 4.188 -0.142 0.846
H -0.804 2.311 -2.085
C -2.308 -1.145 1.416
H -3.149 -1.841 1.382
C -2.039 -0.670 -0.023
H 0.194 2.044 0.098
H -2.627 -0.293 2.016
C -2.871 2.456 -1.487
H -3.453 2.759 -0.617
H -0.161 -1.192 -1.824
O 1.841 1.330 1.287
H 0.926 -1.283 2.563

Structure: O=C(c1ccncn1)[C@H]1CCC[C@H]2CSCC[C@@H](Cl)[C@]21CO

43
C16H21ClN2O2S
Cl -1.179 0.600 -2.154
H 2.072 -0.911 -3.896
C 1.441 -1.321 0.908
H -1.550 -0.469 1.683
C -1.795 2.568 -0.508
C 0.419 -0.665 -0.043
C 0.238 -0.326 2.836
C -0.795 0.299 1.889
H -1.848 0.945 3.617
H 1.589 -2.006 2.941
C 0.105 -3.862 -2.719
O 1.192 2.486 -0.527
H -0.252 -0.538 3.788
H -1.012 3.124 -1.018
H -0.409 -1.367 -0.158
H 2.312 -0.670 1.005
C -1.380 1.097 -0.419
O 2.030 0.165 -1.643
C 1.503 -1.767 -3.569
C 1.274 -2.869 -4.378
C 0.864 1.790 0.653
H 0.049 -2.354 2.168
S -2.959 2.206 2.016
C 1.161 -0.640 -1.360
H 1.789 -2.250 0.451
H 0.480 2.540 1.341
H -2.240 0.510 -0.106
C 0.834 -1.599 2.268
C -1.494 1.402 2.692
H -2.681 2.579 -1.142
H 1.675 1.861 -1.083
H 1.031 0.396 3.051
N 0.577 -3.929 -3.962
C -2.140 3.261 0.806
H -1.262 3.689 1.288
H 1.659 -2.911 -5.388
C -0.185 0.672 0.489
H -0.789 2.182 2.986
N 0.246 -2.852 -1.860
H 1.763 1.375 1.116
H -0.457 -4.717 -2.368
C 0.949 -1.806 -2.296
H -2.823 4.085 0.606

Structure: O=C(c1ccncn1)[C@H]1CCC[C@H]2CSCC[C@@H](Cl)[C@@]21CO

43
C16H21ClN2O2S
C -1.106 0.077 -1.859
H -3.092 -0.698 -2.192
H 0.463 -0.635 3.884
C -0.405 4.399 -0.595
H -0.896 -2.738 0.832
C 1.226 -1.901 2.320
O 2.032 0.652 -1.677
C 0.866 -2.163 -0.917
H 1.038 -2.890 1.897
C 1.928 3.407 -1.396
C 1.716 4.773 -1.280
C -2.130 -1.861 -0.651
S -1.474 -1.896 3.254
H -1.396 0.021 1.821
H -3.054 -2.274 -0.243
C 0.863 2.584 -1.060
C -0.130 0.239 -0.680
C 0.220 -1.099 0.021
H 0.550 -2.338 4.299
H -1.357 4.802 -0.276
H 2.221 -0.936 0.712
C -2.404 -0.543 -1.361
H -1.302 1.061 -2.288
C 1.240 -0.884 1.172
H 2.867 2.989 -1.725
H 2.353 -1.133 -1.583
N -0.313 3.072 -0.657
C -1.742 -1.005 1.706
H -1.764 -2.589 -1.378
H 0.291 -2.213 -1.843
H -2.828 -0.967 1.606
H 2.499 5.482 -1.513
H -0.658 -0.534 -2.645
H -2.886 0.159 -0.675
N 0.550 5.284 -0.880
Cl 1.232 0.795 1.862
C 0.296 -1.640 3.502
O 2.237 -2.013 -1.197
C 1.020 1.085 -1.156
H 2.240 -1.924 2.725
C -1.119 -1.724 0.497
H 0.770 -3.135 -0.430
H -0.661 0.853 0.047

Structure: O=C(c1ccncn1)[C@H]1CCC[C@@H]2CSCC[C@H](Cl)[C@@]21CO

33
C10H11F3N4O4S
C 0.478 0.387 1.494
H -0.048 -1.920 -3.136
N 1.475 -2.491 -1.838
S -0.901 0.783 3.899
N 0.317 0.212 0.161
H -0.633 0.318 -0.165
C 2.493 -0.768 -0.467
H 1.219 -3.465 -1.910
C 1.438 2.549 -1.421
O -4.779 0.429 1.157
N -2.538 0.829 3.881
H 3.273 -0.638 -1.215
O 2.034 1.494 -0.854
C 0.762 -0.190 -2.167
O 1.521 0.427 2.117
H 2.825 -2.876 -0.301
F 0.147 2.680 -1.083
F 1.474 2.513 -2.759
H -0.497 -1.784 -1.434
C -4.383 0.633 2.270
F 2.076 3.640 -1.034
O -5.170 0.865 3.327
H 1.240 -2.352 0.279
N -2.004 0.480 1.657
C 1.372 0.199 -0.824
C 1.995 -2.203 -0.507
C -0.823 0.528 2.214
H 1.521 -0.051 -2.933
C -2.934 0.654 2.637
C 0.328 -1.652 -2.150
H 2.890 -0.512 0.511
H -6.077 0.831 2.997
H -0.088 0.452 -2.403

Structure: O=C(O)c1nsc(C(=O)NC2(OC(F)(F)F)CCNCC2)n1